Computed tautomeric equilibria (gas phase, 298.15 K, from a machine-learned potential, ±0.6 kcal/mol):

| tautomer A | tautomer B | ΔH (A to B) (kcal/mol) | ΔG (A to B) (kcal/mol) |
| --- | --- | --- | --- |
| CC(=O)C(N)C(=O)NCN(C)C | CC(O)C(=N)C(=O)NCN(C)C | 8.5 | 8.8 |
| CC(=O)C(N)C(=O)NCN(C)C | C=C(O)C(N)C(O)=NCN(C)C | 23.8 | 25.0 |
| CC(=O)C(N)C(=O)NCN(C)C | C=C(O)C(N)C(=O)NCN(C)C | 12.9 | 13.7 |
| CC(=O)C(N)C(=O)NCN(C)C | C=C(O)C(N)=C(O)NCN(C)C | 32.0 | 33.0 |
| O=C(Cc1ccc(F)cc1)CC(O)c1cccs1 | OC(=CC(O)c1cccs1)Cc1ccc(F)cc1 | 10.4 | 9.7 |
| O=C(Cc1ccc(F)cc1)CC(O)c1cccs1 | OC(=Cc1ccc(F)cc1)CC(O)c1cccs1 | 8.7 | 8.0 |
| Cc1ccc(CC(=O)ON=CO)cc1 | Cc1ccc(C=C(O)ONC=O)cc1 | 16.2 | 16.5 |
| Cc1ccc(CC(=O)ON=CO)cc1 | Cc1ccc(C=C(O)ON=CO)cc1 | 17.7 | 17.5 |
| Cc1ccc(CC(=O)ON=CO)cc1 | Cc1ccc(CC(=O)ONC=O)cc1 | -2.2 | -2.5 |